## Calculated bond lengths and angles (isolated molecules, atoms numbered as in the SMILES, hydrogens last)

### COCC[C@@H](O)Cc1ccccc1

bond	length (Å)
C1-O2	1.410
O2-C3	1.419
C3-C4	1.514
C4-C5	1.528
C5-O6	1.417
C5-C7	1.533
C7-C8	1.504
C8:C9	1.394
C9:C10	1.392
C10:C11	1.389
C11:C12	1.392
C12:C13	1.389
C13:C8	1.397

angle	value (degrees)
C1-O2-C3	111.8
O2-C3-C4	109.4
C3-C4-C5	114.8
C4-C5-O6	111.7
C4-C5-C7	113.8
O6-C5-C7	110.3
C5-C7-C8	113.0
C7-C8-C9	121.7
C7-C8-C13	120.0
C9-C8-C13	118.3
C8-C9-C10	121.0
C9-C10-C11	120.1
C10-C11-C12	119.5
C11-C12-C13	120.1

### CS(=O)(=O)[C@@H]1C=CCC[C@H]1C(N)=O

bond	length (Å)
C1-S2	1.767
S2=O3	1.434
S2=O4	1.440
S2-C5	1.814
C5-C6	1.503
C6=C7	1.334
C7-C8	1.499
C8-C9	1.522
C9-C10	1.530
C10-C11	1.517
C11-N12	1.357
C11=O13	1.219
C10-C5	1.530

angle	value (degrees)
C1-S2-O3	107.3
C1-S2-O4	108.0
C1-S2-C5	103.8
O3-S2-O4	119.6
O3-S2-C5	108.7
O4-S2-C5	108.3
S2-C5-C6	109.3
S2-C5-C10	110.8
C6-C5-C10	111.8
C5-C6-C7	122.4
C6-C7-C8	123.9
C7-C8-C9	111.9
C8-C9-C10	110.4
C9-C10-C11	109.7

### CC(C)CF

bond	length (Å)
C1-C2	1.523
C2-C3	1.523
C2-C4	1.513
C4-F5	1.392

angle	value (degrees)
C1-C2-C3	111.4
C1-C2-C4	111.1
C3-C2-C4	111.0
C2-C4-F5	110.3